Computed conformers (gas phase, atoms numbered as in the SMILES, hydrogens last, ±0.1 kcal/mol):

O=C(Nc1ccc2sccc2c1)[C@H]1C[C@@H](O)C[C@@]1(Cl)Br

conformer,shape,relative energy (kcal/mol)
1,O1-C2-N3-C4 -5°; C2-N3-C4-C5 -172°; O1-C2-C13-C14 -36°; C14-C15-O16-H31 55°; hydrogen bond O16-H···O1 1.99 Å,0.00
2,O1-C2-N3-C4 -6°; C2-N3-C4-C5 17°; O1-C2-C13-C14 -34°; C14-C15-O16-H31 55°; hydrogen bond O16-H···O1 2.01 Å,0.53
3,O1-C2-N3-C4 -3°; C2-N3-C4-C5 0°; O1-C2-C13-C14 -36°; C14-C15-O16-H31 55°; hydrogen bond O16-H···O1 2.01 Å,0.61
4,O1-C2-N3-C4 -6°; C2-N3-C4-C5 10°; O1-C2-C13-C14 -2°; C14-C15-O16-H31 56°,3.27

N#Cc1ccc(/C=C/[C@H](O)Br)cc1

conformer,shape,relative energy (kcal/mol)
1,C5-C6-C7-C8 -17°; C7-C8-C9-O10 1°; C8-C9-O10-H19 179°,0.00
2,C5-C6-C7-C8 9°; C7-C8-C9-O10 -132°; C8-C9-O10-H19 -178°,0.44
3,C5-C6-C7-C8 13°; C7-C8-C9-O10 -124°; C8-C9-O10-H19 -53°,1.12

N#Cc1ccc(/C=C\[C@H](O)Br)cc1

conformer,shape,relative energy (kcal/mol)
1,C5-C6-C7-C8 -41°; C7-C8-C9-O10 -138°; C8-C9-O10-H19 179°,0.00
2,C5-C6-C7-C8 -137°; C7-C8-C9-O10 -117°; C8-C9-O10-H19 -176°,1.22
3,C5-C6-C7-C8 50°; C7-C8-C9-O10 26°; C8-C9-O10-H19 -47°,2.05
4,C5-C6-C7-C8 142°; C7-C8-C9-O10 -135°; C8-C9-O10-H19 49°,3.88
5,C5-C6-C7-C8 110°; C7-C8-C9-O10 7°; C8-C9-O10-H19 -180°,4.56

CC(C)(C)[C@H]1CCC=C1CCO

conformer,shape,relative energy (kcal/mol)
1,C1-C2-C5-C6 -50°; C8-C9-C10-C11 -95°; C9-C10-C11-O12 62°; C10-C11-O12-H32 -46°,0.00
2,C1-C2-C5-C6 48°; C8-C9-C10-C11 -100°; C9-C10-C11-O12 62°; C10-C11-O12-H32 -44°,0.39
3,C1-C2-C5-C6 -55°; C8-C9-C10-C11 -30°; C9-C10-C11-O12 -60°; C10-C11-O12-H32 54°,0.74
4,C1-C2-C5-C6 -71°; C8-C9-C10-C11 -105°; C9-C10-C11-O12 -177°; C10-C11-O12-H32 180°,1.76
5,C1-C2-C5-C6 -70°; C8-C9-C10-C11 -3°; C9-C10-C11-O12 -180°; C10-C11-O12-H32 179°,2.00

CN(C)[C@]1(C)[C@H]2CCN[C@H]2C[C@H](C[C@@H]2CCOC2)[C@H]1C(=O)O

conformer,shape,relative energy (kcal/mol)
1,C1-N2-C4-C5 48°; C11-C12-C13-C14 75°; C12-C13-C14-C15 -169°; C12-C19-C20-O21 -10°; C19-C20-O22-H52 -12°; hydrogen bond O22-H···N2 1.66 Å,0.00
2,C1-N2-C4-C5 175°; C11-C12-C13-C14 -54°; C12-C13-C14-C15 -76°; C12-C19-C20-O21 -8°; C19-C20-O22-H52 -13°; hydrogen bond O22-H···N2 1.66 Å,1.03
3,C1-N2-C4-C5 179°; C11-C12-C13-C14 71°; C12-C13-C14-C15 176°; C12-C19-C20-O21 50°; C19-C20-O22-H52 -179°,1.11
4,C1-N2-C4-C5 73°; C11-C12-C13-C14 67°; C12-C13-C14-C15 175°; C12-C19-C20-O21 -137°; C19-C20-O22-H52 179°,1.43
5,C1-N2-C4-C5 59°; C11-C12-C13-C14 75°; C12-C13-C14-C15 -175°; C12-C19-C20-O21 -122°; C19-C20-O22-H52 -178°,1.96

CN(C)[C@]1(C)[C@@H]2CCN[C@H]2C[C@H](C[C@H]2CCOC2)[C@H]1C(=O)O

conformer,shape,relative energy (kcal/mol)
1,C1-N2-C4-C5 79°; C11-C12-C13-C14 172°; C12-C13-C14-C15 -172°; C12-C19-C20-O21 -129°; C19-C20-O22-H52 -179°; N2 on C4 axial; C5 on C4 equatorial; C7 on C6 equatorial; N9 on C10 equatorial; C13 on C12 axial; C20 on C19 axial,0.00
2,C1-N2-C4-C5 168°; C11-C12-C13-C14 112°; C12-C13-C14-C15 178°; C12-C19-C20-O21 8°; C19-C20-O22-H52 -14°; hydrogen bond O22-H···N2 1.81 Å,1.00
3,C1-N2-C4-C5 -53°; C11-C12-C13-C14 60°; C12-C13-C14-C15 59°; C12-C19-C20-O21 -134°; C19-C20-O22-H52 178°,2.15
4,C1-N2-C4-C5 173°; C11-C12-C13-C14 60°; C12-C13-C14-C15 163°; C12-C19-C20-O21 53°; C19-C20-O22-H52 -179°,2.91
5,C1-N2-C4-C5 -53°; C11-C12-C13-C14 79°; C12-C13-C14-C15 174°; C12-C19-C20-O21 -135°; C19-C20-O22-H52 178°,3.65